## Reaction enthalpies from bond strengths (calculated, isolated molecules, 298.15 K, bond dissociation enthalpies in kJ/mol, ±2 kJ/mol)

C=CN1CCOC(C(=O)OC)C1 + OO → COC(=O)O + C=CN1CCOC(O)C1: ΔH -304 kJ/mol
  broken: C-C in C=CN1CCOC(C(=O)OC)C1 370, O-O in OO 210
  formed: C-O in COC(=O)O 468, C-O in C=CN1CCOC(O)C1 416

C=Cc1ccc(-c2ccccc2)s1 + OO → C=C(O)c1ccc(-c2ccccc2)s1 + O: ΔH -283 kJ/mol
  broken: C-H in C=Cc1ccc(-c2ccccc2)s1 419, O-O in OO 210
  formed: C-O in C=C(O)c1ccc(-c2ccccc2)s1 416, H-O in O 496